**Computed bonds broken and formed (isolated molecules, 298.15 K, bond dissociation enthalpies in kcal/mol, from a machine-learned potential, ±0.5 kcal/mol)**

N#CCNC(=O)C(N)C(=O)O + N (ammonia) -> N#CCNC(=O)C(N)N + O=CO (formic acid)
Broken: C-C in N#CCNC(=O)C(N)C(=O)O 81.1, N-H in N (ammonia) 107.2
Formed: C-N in N#CCNC(=O)C(N)N 77.7, C-H in O=CO (formic acid) 98.4
ΔH = 188.3 - 176.1 = 12.2 kcal/mol